**Calculated acidities of C=Cc1cccnc1O (isolated molecules, 298.15 K, ±2 kJ/mol)**

| ion formed | atom | deprotonation enthalpy (kJ/mol) |
| --- | --- | --- |
| C=Cc1cccnc1[O-] | O | 1435.0 |